## Calculated electron affinities of radicals (gas phase, 298.15 K, from a machine-learned potential, ±2 kJ/mol)

| radical | anion | electron affinity (kJ/mol) |
| --- | --- | --- |
| [CH2]C(=O)c1[nH]cnc1F | [CH2-]C(=O)c1[nH]cnc1F | 227.6 |
| CC(=O)C1=C(F)N=C[N]1 | CC(=O)c1[n-]cnc1F | 324.4 |